Bond lengths and angles (calculated, gas phase, atoms numbered as in the SMILES, hydrogens last):

ON[C@@H]1C[C@H](/C=C\c2ccn(COc3cccc(S)c3)n2)CCN1:

| bond | length (Å) |
| --- | --- |
| O1-N2 | 1.435 |
| N2-C3 | 1.459 |
| C3-C4 | 1.521 |
| C4-C5 | 1.529 |
| C5-C6 | 1.497 |
| C6=C7 | 1.340 |
| C7-C8 | 1.460 |
| C8:C9 | 1.417 |
| C9:C10 | 1.371 |
| C10:N11 | 1.355 |
| N11-C12 | 1.439 |
| C12-O13 | 1.404 |
| O13-C14 | 1.372 |
| C14:C15 | 1.390 |
| C15:C16 | 1.394 |
| C16:C17 | 1.385 |
| C17:C18 | 1.398 |
| C18-S19 | 1.763 |
| C18:C20 | 1.388 |
| N11:N21 | 1.349 |
| C5-C22 | 1.531 |
| C22-C23 | 1.518 |
| C23-N24 | 1.460 |
| N24-C3 | 1.449 |
| N21:C8 | 1.335 |
| C20:C14 | 1.393 |

| angle | value (degrees) |
| --- | --- |
| O1-N2-C3 | 110.0 |
| N2-C3-C4 | 115.4 |
| N2-C3-N24 | 107.4 |
| C4-C3-N24 | 109.9 |
| C3-C4-C5 | 111.1 |
| C4-C5-C6 | 110.7 |
| C4-C5-C22 | 109.2 |
| C6-C5-C22 | 111.9 |
| C5-C6-C7 | 127.0 |
| C6-C7-C8 | 127.3 |
| C7-C8-C9 | 126.1 |
| C7-C8-N21 | 123.2 |
| C9-C8-N21 | 110.7 |
| C8-C9-C10 | 105.1 |

CN(/C=C/[Si](C)(C)C)CC(F)(F)F:

| bond | length (Å) |
| --- | --- |
| C1-N2 | 1.446 |
| N2-C3 | 1.381 |
| C3=C4 | 1.347 |
| C4-Si5 | 1.849 |
| Si5-C6 | 1.871 |
| Si5-C7 | 1.871 |
| Si5-C8 | 1.870 |
| N2-C9 | 1.433 |
| C9-C10 | 1.519 |
| C10-F11 | 1.335 |
| C10-F12 | 1.339 |
| C10-F13 | 1.338 |

| angle | value (degrees) |
| --- | --- |
| C1-N2-C3 | 118.6 |
| C1-N2-C9 | 118.5 |
| C3-N2-C9 | 118.3 |
| N2-C3-C4 | 126.9 |
| C3-C4-Si5 | 122.5 |
| C4-Si5-C6 | 109.6 |
| C4-Si5-C7 | 110.3 |
| C4-Si5-C8 | 109.7 |
| C6-Si5-C7 | 109.5 |
| C6-Si5-C8 | 109.4 |
| C7-Si5-C8 | 108.4 |
| N2-C9-C10 | 114.5 |
| C9-C10-F11 | 111.9 |
| C9-C10-F12 | 110.4 |

CN[C@@H]1COCC[C@@]1(NC)OC:

| bond | length (Å) |
| --- | --- |
| C1-N2 | 1.459 |
| N2-C3 | 1.457 |
| C3-C4 | 1.527 |
| C4-O5 | 1.410 |
| O5-C6 | 1.419 |
| C6-C7 | 1.518 |
| C7-C8 | 1.526 |
| C8-N9 | 1.430 |
| N9-C10 | 1.455 |
| C8-O11 | 1.443 |
| O11-C12 | 1.411 |
| C8-C3 | 1.541 |

| angle | value (degrees) |
| --- | --- |
| C1-N2-C3 | 114.2 |
| N2-C3-C4 | 109.0 |
| N2-C3-C8 | 111.4 |
| C4-C3-C8 | 109.5 |
| C3-C4-O5 | 112.3 |
| C4-O5-C6 | 111.2 |
| O5-C6-C7 | 110.4 |
| C6-C7-C8 | 110.5 |
| C7-C8-N9 | 111.2 |
| C7-C8-O11 | 111.6 |
| C7-C8-C3 | 108.5 |
| N9-C8-O11 | 107.5 |
| N9-C8-C3 | 107.4 |
| O11-C8-C3 | 110.5 |

O=S(=O)(Nc1ccccc1)[C@@H]1C[C@@H]2CCCC[C@H]21:

| bond | length (Å) |
| --- | --- |
| O1=S2 | 1.428 |
| S2=O3 | 1.427 |
| S2-N4 | 1.652 |
| N4-C5 | 1.419 |
| C5:C6 | 1.394 |
| C6:C7 | 1.389 |
| C7:C8 | 1.390 |
| C8:C9 | 1.391 |
| C9:C10 | 1.390 |
| S2-C11 | 1.764 |
| C11-C12 | 1.555 |
| C12-C13 | 1.546 |
| C13-C14 | 1.509 |
| C14-C15 | 1.540 |
| C15-C16 | 1.540 |
| C16-C17 | 1.540 |
| C17-C18 | 1.506 |
| C10:C5 | 1.394 |
| C18-C11 | 1.543 |
| C18-C13 | 1.527 |

| angle | value (degrees) |
| --- | --- |
| O1-S2-O3 | 121.0 |
| O1-S2-N4 | 104.6 |
| O1-S2-C11 | 109.0 |
| O3-S2-N4 | 108.4 |
| O3-S2-C11 | 107.7 |
| N4-S2-C11 | 104.9 |
| S2-N4-C5 | 121.8 |
| N4-C5-C6 | 119.1 |
| N4-C5-C10 | 120.9 |
| C6-C5-C10 | 120.0 |
| C5-C6-C7 | 120.1 |
| C6-C7-C8 | 120.2 |
| C7-C8-C9 | 119.5 |
| C8-C9-C10 | 120.9 |

CN(C)C/C=C/O:

| bond | length (Å) |
| --- | --- |
| C1-N2 | 1.451 |
| N2-C3 | 1.451 |
| N2-C4 | 1.459 |
| C4-C5 | 1.493 |
| C5=C6 | 1.332 |
| C6-O7 | 1.361 |

| angle | value (degrees) |
| --- | --- |
| C1-N2-C3 | 109.8 |
| C1-N2-C4 | 111.1 |
| C3-N2-C4 | 110.0 |
| N2-C4-C5 | 112.4 |
| C4-C5-C6 | 122.6 |
| C5-C6-O7 | 126.4 |

CN(C)C/C=C\O:

| bond | length (Å) |
| --- | --- |
| C1-N2 | 1.457 |
| N2-C3 | 1.454 |
| N2-C4 | 1.468 |
| C4-C5 | 1.501 |
| C5=C6 | 1.338 |
| C6-O7 | 1.351 |

| angle | value (degrees) |
| --- | --- |
| C1-N2-C3 | 110.0 |
| C1-N2-C4 | 110.6 |
| C3-N2-C4 | 110.3 |
| N2-C4-C5 | 112.6 |
| C4-C5-C6 | 123.8 |
| C5-C6-O7 | 125.6 |